Computed geometry and vibrations (isolated molecules, Å, at the energy minimum):

CCOc1ncc(/N=N/c2n[nH]nc2/C=N\O)s1, C8H9N7O2S:

Vibrational wavenumbers, cm⁻¹: 21, 35, 48, 60, 81, 94, 122, 141, 191, 209, 222, 240, 262, 316, 360, 374, 376, 450, 478, 526, 530, 539, 570, 571, 619, 641, 650, 713, 723, 744, 760, 770, 827, 853, 888, 894, 899, 918, 982, 1001, 1049, 1124, 1175, 1183, 1212, 1214, 1253, 1281, 1291, 1331, 1338, 1346, 1378, 1392, 1421, 1450, 1461, 1472, 1493, 1497, 1512, 1535, 1544, 1546, 1578, 1631, 3052, 3090, 3130, 3139, 3159, 3233, 3243, 3561, 3671
Zero-point energy: 121.1 kcal/mol
Entropy at 298.15 K (vibrations below 60 cm^-1 counted as 60): 546.4 J/(mol K)
Rotational constants (GHz): 1.092, 0.144, 0.129

27
CCOc1ncc(/N=N/c2n[nH]nc2/C=N\O)s1
S -0.764 -1.349 -1.356
N -0.472 -1.910 4.791
N -0.174 0.031 0.968
C -0.576 -0.327 -2.746
C 0.530 1.258 3.675
H 0.989 0.596 -6.354
H 0.280 2.069 -0.830
H 1.223 -0.997 -5.624
N -0.462 -1.080 1.501
N -0.677 -2.201 3.527
H 0.557 0.786 5.948
C -0.347 -1.077 2.891
C -0.284 0.027 -0.397
H -0.988 0.978 -4.855
C 0.856 0.012 -5.444
H -1.209 -0.475 -5.855
N -0.032 -0.690 5.053
C -0.032 1.105 -1.201
N -0.196 0.904 -2.542
H 0.576 1.635 2.666
O -0.837 -0.864 -3.925
N 0.903 2.098 4.578
C 0.066 -0.110 3.850
H -0.638 -2.578 5.522
C -0.608 -0.016 -5.076
O 0.874 1.704 5.888
H 1.441 0.471 -4.652

CC(=O)CNC(=O)c1cccc(C(C)=O)c1, C12H13NO3:

Vibrational wavenumbers, cm⁻¹: 15, 35, 47, 57, 65, 81, 125, 142, 158, 172, 206, 234, 264, 309, 366, 402, 422, 441, 457, 466, 529, 536, 604, 607, 621, 670, 700, 754, 764, 830, 841, 865, 939, 948, 954, 969, 985, 1012, 1016, 1048, 1092, 1104, 1113, 1124, 1187, 1192, 1213, 1250, 1266, 1308, 1322, 1348, 1387, 1398, 1410, 1456, 1473, 1478, 1486, 1487, 1493, 1518, 1550, 1631, 1653, 1724, 1747, 1778, 3030, 3048, 3049, 3060, 3119, 3120, 3167, 3170, 3183, 3200, 3214, 3215, 3618
Zero-point energy: 144.4 kcal/mol
Entropy at 298.15 K (vibrations below 60 cm^-1 counted as 60): 542.7 J/(mol K)
Rotational constants (GHz): 1.462, 0.208, 0.185

29
CC(=O)CNC(=O)c1cccc(C(C)=O)c1
H 0.326 -0.165 -2.290
N -1.549 0.659 -0.658
C -4.701 2.672 -1.244
C 1.398 -0.907 0.845
O -1.283 -0.312 1.354
C -3.321 2.107 -1.409
C 2.277 -0.881 -1.790
H -4.823 3.098 -0.249
H 2.614 -0.879 -2.817
O -2.616 2.362 -2.362
O 4.776 -2.105 1.314
H 3.968 -2.175 3.664
H 4.140 -1.619 -0.996
C 3.643 -1.778 1.606
H -2.807 1.731 0.630
C 3.131 -1.298 -0.781
C 0.541 -0.471 -0.164
C 2.693 -1.316 0.545
H -5.433 1.869 -1.345
H 1.016 -0.916 1.856
H 2.822 -0.848 3.360
H 2.308 -2.510 3.116
C 3.157 -1.832 3.030
C 0.983 -0.467 -1.485
C -2.840 1.181 -0.315
H -4.884 3.426 -2.002
H -1.135 1.036 -1.494
H -3.570 0.380 -0.170
C -0.832 -0.042 0.251

C=CC/C=C/c1cccc(F)c1, C11H11F:

Vibrational wavenumbers, cm⁻¹: 18, 52, 88, 93, 138, 238, 262, 282, 329, 386, 443, 458, 474, 524, 596, 609, 670, 696, 763, 789, 836, 888, 903, 911, 938, 946, 986, 991, 995, 1019, 1022, 1071, 1098, 1143, 1171, 1182, 1234, 1273, 1300, 1301, 1321, 1334, 1343, 1369, 1456, 1480, 1486, 1523, 1635, 1659, 1688, 1706, 3029, 3076, 3141, 3142, 3154, 3155, 3184, 3203, 3211, 3222, 3236
Zero-point energy: 117.0 kcal/mol
Entropy at 298.15 K (vibrations below 60 cm^-1 counted as 60): 442.6 J/(mol K)
Rotational constants (GHz): 2.110, 0.374, 0.325

23
C=CC/C=C/c1cccc(F)c1
H -1.963 -1.224 2.428
H 2.474 -1.072 -3.887
C 1.461 -0.953 -2.001
C 0.252 -0.766 0.142
C -0.689 -0.313 0.977
H -1.322 0.519 0.689
H -2.623 0.243 4.208
H 1.925 -1.849 -1.610
C -0.674 0.144 3.415
H -1.370 1.351 4.996
C 1.771 -0.516 -3.283
H 1.404 0.999 -4.787
H 0.861 -1.606 0.460
C 0.552 -0.255 -1.201
C -0.931 -0.878 2.345
C 0.289 1.316 -2.990
C -1.603 0.605 4.250
H 0.338 0.528 3.475
C -0.038 0.905 -1.715
H -0.279 -1.742 2.492
F -0.283 2.434 -3.470
H -0.734 1.496 -1.138
C 1.183 0.632 -3.797

C=CC/C=C\c1cccc(F)c1, C11H11F:

Vibrational wavenumbers, cm⁻¹: 40, 60, 103, 137, 162, 240, 252, 299, 395, 437, 466, 470, 524, 536, 567, 633, 672, 709, 742, 770, 811, 894, 909, 917, 942, 959, 962, 989, 1000, 1019, 1024, 1045, 1095, 1102, 1170, 1178, 1219, 1268, 1276, 1311, 1326, 1342, 1353, 1439, 1453, 1476, 1490, 1524, 1632, 1658, 1688, 1695, 3027, 3064, 3145, 3146, 3157, 3166, 3183, 3200, 3207, 3220, 3241
Zero-point energy: 117.4 kcal/mol
Entropy at 298.15 K (vibrations below 60 cm^-1 counted as 60): 431.7 J/(mol K)
Rotational constants (GHz): 1.498, 0.622, 0.474

23
C=CC/C=C\c1cccc(F)c1
H -0.126 0.945 2.453
H 2.679 -1.581 0.820
C 1.636 -1.390 0.551
C -0.175 -3.133 0.758
C -0.892 3.089 -0.909
C 0.189 0.451 1.541
H 1.668 -0.795 -0.364
C -1.072 0.969 -1.966
C -0.294 1.072 0.297
H -0.583 -4.095 0.486
H -0.584 -0.763 -0.822
H -0.209 3.051 1.122
C 0.997 -0.612 1.659
C 0.983 -2.712 0.252
C -0.629 0.316 -0.831
H -0.742 -2.525 1.452
H -0.996 4.164 -0.934
C -1.207 2.342 -2.040
H 1.517 -3.349 -0.444
C -0.448 2.462 0.247
H 1.241 -0.937 2.664
H -1.559 2.801 -2.952
F -1.395 0.230 -3.043

CP(C)CSSCC(C)(C)C, C8H19PS2:

Vibrational wavenumbers, cm⁻¹: 10, 29, 44, 68, 108, 131, 158, 182, 189, 200, 222, 225, 265, 267, 277, 292, 308, 322, 333, 392, 406, 457, 542, 653, 690, 725, 747, 750, 780, 789, 830, 887, 889, 929, 938, 953, 957, 964, 965, 1051, 1052, 1120, 1149, 1187, 1222, 1288, 1306, 1314, 1315, 1329, 1401, 1407, 1416, 1430, 1467, 1468, 1472, 1476, 1481, 1486, 1490, 1491, 1511, 1512, 1522, 3014, 3023, 3023, 3025, 3026, 3030, 3045, 3100, 3101, 3101, 3103, 3106, 3107, 3111, 3112, 3112, 3115, 3126, 3130
Zero-point energy: 161.2 kcal/mol
Entropy at 298.15 K (vibrations below 60 cm^-1 counted as 60): 536.4 J/(mol K)
Rotational constants (GHz): 1.055, 0.390, 0.336

30
CP(C)CSSCC(C)(C)C
C 0.825 2.191 1.176
H -1.688 -3.429 0.603
P -2.101 -1.161 -0.247
C -3.813 -1.471 0.343
H 3.554 2.579 1.009
C 1.376 0.184 -0.233
H 0.853 2.469 -1.551
H -4.515 -0.916 -0.279
C -1.245 -2.442 0.769
H 3.241 0.998 1.727
H 3.933 1.106 0.107
H 2.051 -0.216 -0.990
H -3.919 -1.115 1.367
S 1.370 -0.982 1.172
C 1.819 1.590 0.185
H -4.071 -2.531 0.305
H 2.551 2.048 -1.809
C -2.163 -2.067 -1.841
H 1.107 3.218 1.413
H 2.129 3.466 -0.845
H -1.155 -2.154 -2.245
H -2.588 -3.066 -1.725
S 0.517 -2.643 0.376
H -2.767 -1.505 -2.552
H 0.794 1.624 2.106
H -0.181 2.199 0.755
H -1.334 -2.197 1.828
H 0.364 0.217 -0.634
C 1.839 2.442 -1.084
C 3.219 1.563 0.794

N#CC/C=C/C=N/c1ccc([N+](=O)[O-])cc1, C11H9N3O2:

Vibrational wavenumbers, cm⁻¹: 27, 32, 54, 62, 70, 114, 158, 196, 198, 245, 291, 310, 357, 363, 408, 423, 462, 499, 534, 549, 582, 641, 675, 707, 772, 812, 835, 842, 873, 884, 933, 946, 981, 987, 995, 1011, 1030, 1091, 1118, 1133, 1179, 1188, 1220, 1244, 1289, 1314, 1324, 1335, 1344, 1385, 1398, 1442, 1470, 1528, 1582, 1639, 1652, 1668, 1710, 2301, 3038, 3054, 3112, 3163, 3180, 3196, 3209, 3234, 3236
Zero-point energy: 115.6 kcal/mol
Entropy at 298.15 K (vibrations below 60 cm^-1 counted as 60): 512.3 J/(mol K)
Rotational constants (GHz): 2.097, 0.142, 0.140

25
N#CC/C=C/C=N/c1ccc([N+](=O)[O-])cc1
O -5.049 2.275 -1.704
C -1.761 0.052 -0.723
C 0.830 -0.656 0.386
C 3.398 -2.782 2.297
O -3.824 3.810 -2.617
H 0.592 2.128 -2.004
C -2.903 0.770 -1.043
C 2.198 -1.960 1.929
H 0.090 -0.504 1.179
C -0.390 1.769 -1.733
C -2.764 1.987 -1.689
H -1.465 3.450 -2.550
H 3.100 -3.807 2.527
N -3.970 2.748 -2.029
H -1.846 -0.913 -0.242
C -0.499 0.552 -1.055
H 4.104 -2.822 1.468
C 4.080 -2.241 3.476
C 2.012 -1.433 0.714
H 1.457 -1.804 2.706
N 0.683 -0.157 -0.781
N 4.598 -1.803 4.411
H -3.889 0.401 -0.806
H 2.740 -1.563 -0.077
C -1.523 2.502 -2.040